Calculated positions (Å) and forces (eV/Å, ±0.009), distorted molecules. Atoms in the order of the SMILES, hydrogens last

O=C(O)C/N=C/C=C\c1ccncc1

Energy above the relaxed shape: 0.450 eV

atom x y z Fx Fy Fz
O1 -4.209 -0.855 -3.057 0.535 0.487 0.094
C2 -3.280 -0.098 -2.907 -0.489 -1.351 0.155
O3 -3.358 1.197 -3.174 0.109 0.242 -0.048
C4 -1.910 -0.596 -2.421 0.619 -0.736 -1.752
N5 -1.067 0.513 -2.069 0.328 0.126 0.848
C6 -0.288 0.369 -1.051 -0.660 1.056 -1.567
C7 0.579 1.445 -0.662 0.315 0.185 0.180
C8 1.372 1.439 0.416 0.813 -0.643 0.554
C9 1.472 0.331 1.420 -2.617 1.564 -0.888
C10 0.305 -0.229 1.980 0.663 -0.526 0.273
C11 0.467 -1.226 2.950 0.116 -0.059 -0.322
N12 1.671 -1.692 3.364 -1.389 0.584 -0.292
C13 2.703 -1.065 2.824 2.506 -2.065 2.044
C14 2.661 -0.070 1.909 3.493 1.402 -1.385
H15 -2.485 1.558 -2.957 0.142 0.230 0.034
H16 -2.025 -1.369 -1.649 -0.089 0.237 -0.177
H17 -1.420 -1.093 -3.349 -0.888 0.611 1.373
H18 -0.224 -0.547 -0.543 -0.023 -1.294 0.802
H19 0.635 2.273 -1.340 -0.112 0.330 -0.215
H20 2.102 2.240 0.549 -0.323 -0.126 -0.041
H21 -0.681 0.087 1.669 0.064 0.033 0.110
H22 -0.410 -1.688 3.381 0.047 -0.049 0.103
H23 3.700 -1.441 3.217 -1.215 0.617 -0.673
H24 3.656 0.387 1.513 -1.945 -0.858 0.789

Bond to hydrogen, length, relaxed length, force on H away from its neighbour:
O3–H15 0.969 0.973 0.221
C4–H16 1.099 1.091 -0.282
C4–H17 1.161 1.092 -1.734
C6–H18 1.049 1.091 1.516
C7–H19 1.072 1.082 0.385
C8–H20 1.092 1.084 -0.313
C10–H21 1.081 1.081 -0.080
C11–H22 1.081 1.082 0.024
C13–H23 1.136 1.081 -1.504
C14–H24 1.164 1.082 -2.267

C=C[C@@H](CO)C[C@@H](Cl)C=C

Energy above the relaxed shape: 0.330 eV

atom x y z Fx Fy Fz
C1 -1.364 -0.994 -2.160 -1.843 -1.031 1.071
C2 -0.269 -0.769 -1.489 2.592 0.803 0.314
C3 0.038 -1.151 -0.068 -1.687 1.215 0.730
C4 1.065 -2.212 -0.010 1.892 -0.369 1.165
O5 0.685 -3.384 -0.631 -0.600 -1.161 -0.644
C6 0.441 0.081 0.788 2.044 -1.094 -0.971
C7 -0.510 1.198 0.782 -0.726 1.513 1.666
Cl8 -2.052 0.669 1.625 0.203 0.098 -0.257
C9 0.014 2.418 1.564 -0.427 -1.788 -0.130
C10 0.186 3.593 1.009 -0.355 1.532 -1.618
H11 -2.214 -1.462 -1.645 0.295 0.146 -0.301
H12 -1.495 -0.755 -3.170 -0.053 0.425 -1.247
H13 0.584 -0.277 -2.009 -0.528 -0.312 0.269
H14 -0.881 -1.547 0.388 0.107 -0.049 -0.167
H15 2.020 -1.875 -0.440 -0.056 0.298 0.004
H16 1.312 -2.508 1.041 -0.364 0.430 -0.693
H17 0.322 -3.177 -1.497 0.032 0.015 0.058
H18 0.692 -0.234 1.804 -0.210 -0.010 -0.001
H19 1.402 0.477 0.365 -0.613 -0.195 0.248
H20 -0.811 1.474 -0.211 -0.128 0.197 -0.407
H21 0.256 2.254 2.615 -0.004 -0.097 -0.273
H22 0.583 4.444 1.547 -0.010 -0.127 0.097
H23 -0.132 3.816 -0.045 0.439 -0.439 1.087

Bond to hydrogen, length, relaxed length, force on H away from its neighbour:
C1–H11 1.099 1.083 -0.432
C1–H12 1.046 1.081 1.308
C2–H13 1.114 1.088 -0.668
C3–H14 1.100 1.091 -0.141
C4–H15 1.100 1.097 0.041
C4–H16 1.119 1.090 -0.845
O5–H17 0.962 0.962 -0.061
C6–H18 1.093 1.093 -0.046
C6–H19 1.122 1.095 -0.687
C7–H20 1.074 1.088 0.463
C9–H21 1.091 1.083 -0.249
C10–H22 1.082 1.080 -0.055
C10–H23 1.123 1.082 -1.231

Nc1ccc([C@H]2C=C[C@H]([C@@H]3CO3)C=C2)cc1

Energy above the relaxed shape: 11.856 eV

atom x y z Fx Fy Fz
N1 -4.611 1.133 2.830 1.804 -1.861 -2.272
C2 -3.538 0.604 1.868 -1.288 1.265 3.239
C3 -3.661 -0.494 1.068 -7.356 2.976 4.926
C4 -2.654 -0.730 0.305 -7.620 -11.521 -7.191
C5 -1.549 -0.319 0.085 12.527 6.808 2.207
C6 -0.238 -0.768 -0.865 -4.845 -2.292 4.825
C7 0.086 0.388 -1.585 1.216 1.872 -2.464
C8 1.371 0.765 -1.647 1.084 1.107 -1.021
C9 2.591 0.068 -1.004 -11.709 6.352 12.456
C10 3.432 -0.381 -1.818 11.996 -1.514 -4.917
C11 4.911 -0.356 -1.386 -4.034 -4.575 -11.027
O12 4.397 0.677 -2.357 -0.388 -2.496 1.044
C13 2.047 -0.929 0.152 -6.782 3.519 -6.438
C14 0.772 -1.368 0.174 5.398 10.262 -10.554
C15 -1.286 0.736 1.224 10.272 -1.992 -9.800
C16 -2.189 1.144 1.941 -7.194 5.966 8.675
H17 -5.602 0.811 2.651 1.975 1.084 0.139
H18 -4.399 2.090 3.104 -0.728 -0.495 -0.289
H19 -4.723 -0.895 1.054 1.789 -0.138 -0.493
H20 -3.060 -1.723 -0.497 1.369 2.305 1.700
H21 -0.945 -1.509 -1.319 1.558 -0.103 -0.656
H22 -0.721 0.920 -2.167 1.083 -0.560 0.829
H23 1.703 1.647 -2.247 -0.599 -0.701 0.509
H24 2.920 0.863 -0.201 0.379 -0.942 -1.963
H25 3.013 -1.044 -2.482 0.158 -1.739 -2.031
H26 5.377 -0.010 -0.682 3.462 4.228 8.570
H27 5.671 -1.109 -1.824 -1.686 0.950 -0.080
H28 2.754 -1.400 0.501 6.958 -4.435 4.642
H29 0.386 -1.935 0.717 -5.374 -8.962 8.649
H30 -0.204 1.336 0.948 -2.897 -1.720 1.630
H31 -2.004 2.062 2.847 -0.524 -2.646 -2.850

Bond to hydrogen, length, relaxed length, force on H away from its neighbour:
N1–H17 1.057 1.005 -2.205
N1–H18 1.018 1.008 -0.695
C3–H19 1.135 1.082 -1.619
C4–H20 1.339 1.082 -3.142
C6–H21 1.120 1.096 -0.649
C7–H22 1.128 1.083 -1.466
C8–H23 1.117 1.083 -1.005
C9–H24 1.177 1.097 -1.870
C10–H25 1.028 1.085 2.370
C11–H26 0.912 1.083 9.984
C11–H27 1.156 1.081 -1.697
C13–H28 0.918 1.085 9.395
C14–H29 0.875 1.084 13.548
C15–H30 1.268 1.083 -3.642
C16–H31 1.303 1.083 -3.920